Conformers (calculated, isolated molecules, atoms numbered as in the SMILES, hydrogens last, ±0.004 eV)

COc1ccc(CC(=O)[C@@H]2CO2)cc1

conformer: shape | ΔE (eV)
1: C1-O2-C3-C4 -179°; C5-C6-C7-C8 115°; C6-C7-C8-O9 105°; C7-C8-C10-C11 61° | 0.000
2: C1-O2-C3-C4 -180°; C5-C6-C7-C8 73°; C6-C7-C8-O9 -91°; C7-C8-C10-C11 59° | 0.021
3: C1-O2-C3-C4 -179°; C5-C6-C7-C8 80°; C6-C7-C8-O9 -90°; C7-C8-C10-C11 59° | 0.021
4: C1-O2-C3-C4 -2°; C5-C6-C7-C8 74°; C6-C7-C8-O9 -91°; C7-C8-C10-C11 58° | 0.023

COc1ccc(CC(=O)CF)cc1

1: C1-O2-C3-C4 -1°; C5-C6-C7-C8 105°; C6-C7-C8-O9 104°; C7-C8-C10-F11 -22° | 0.000
2: C1-O2-C3-C4 0°; C5-C6-C7-C8 -70°; C6-C7-C8-O9 106°; C7-C8-C10-F11 -20° | 0.003
3: C1-O2-C3-C4 -180°; C5-C6-C7-C8 95°; C6-C7-C8-O9 3°; C7-C8-C10-F11 -2° | 0.051
4: C1-O2-C3-C4 1°; C5-C6-C7-C8 110°; C6-C7-C8-O9 130°; C7-C8-C10-F11 -172° | 0.088

COc1ccc(CC(=O)Cl)cc1

1: C1-O2-C3-C4 -180°; C5-C6-C7-C8 75°; C6-C7-C8-O9 -104° | 0.000
2: C1-O2-C3-C4 179°; C5-C6-C7-C8 -96°; C6-C7-C8-O9 -104° | 0.003
3: C1-O2-C3-C4 1°; C5-C6-C7-C8 -102°; C6-C7-C8-O9 -3° | 0.014
4: C1-O2-C3-C4 179°; C5-C6-C7-C8 -91°; C6-C7-C8-O9 0° | 0.014

COc1ccc(CC(=O)S(C)(=O)=O)cc1

1: C1-O2-C3-C4 180°; C5-C6-C7-C8 -90°; C6-C7-C8-O9 72°; C7-C8-S10-C11 173° | 0.000
2: C1-O2-C3-C4 -1°; C5-C6-C7-C8 85°; C6-C7-C8-O9 -73°; C7-C8-S10-C11 -172° | 0.004
3: C1-O2-C3-C4 -1°; C5-C6-C7-C8 95°; C6-C7-C8-O9 -70°; C7-C8-S10-C11 -173° | 0.005
4: C1-O2-C3-C4 -1°; C5-C6-C7-C8 94°; C6-C7-C8-O9 -1°; C7-C8-S10-C11 -178° | 0.009

COc1ccc(CC(=O)[S@@](C)=O)cc1

1: C1-O2-C3-C4 -179°; C5-C6-C7-C8 76°; C6-C7-C8-O9 -93°; C7-C8-S10-C11 -109° | 0.000
2: C1-O2-C3-C4 0°; C5-C6-C7-C8 77°; C6-C7-C8-O9 -94°; C7-C8-S10-C11 -109° | 0.006
3: C1-O2-C3-C4 180°; C5-C6-C7-C8 -78°; C6-C7-C8-O9 99°; C7-C8-S10-C11 -133° | 0.014
4: C1-O2-C3-C4 -179°; C5-C6-C7-C8 98°; C6-C7-C8-O9 98°; C7-C8-S10-C11 -133° | 0.023

COc1ccc(CC(=O)c2ccc(F)cc2)cc1

1: C1-O2-C3-C4 -1°; C5-C6-C7-C8 47°; C6-C7-C8-O9 -105°; C7-C8-C10-C11 180° | 0.000
2: C1-O2-C3-C4 0°; C5-C6-C7-C8 -47°; C6-C7-C8-O9 102°; C7-C8-C10-C11 4° | 0.000
3: C1-O2-C3-C4 1°; C5-C6-C7-C8 132°; C6-C7-C8-O9 105°; C7-C8-C10-C11 0° | 0.004